Calculated positions (Å), relaxed molecules. Atoms in the order of the SMILES, hydrogens last

**C=CO[C@H](/C=C/C#CC)NC(C)=O**

26
C=CO[C@H](/C=C/C#CC)NC(C)=O
C -3.75 0.54 0.48
C -3.10 1.23 -0.45
O -1.75 1.28 -0.68
C -0.92 0.49 0.16
C 0.46 1.07 0.02
C 1.57 0.34 -0.07
C 2.88 0.91 -0.16
C 4.00 1.36 -0.25
C 5.34 1.91 -0.34
N -0.99 -0.89 -0.22
C -1.40 -1.88 0.63
C -1.48 -3.26 0.01
O -1.68 -1.68 1.79
H -4.82 0.64 0.51
H -3.28 -0.11 1.20
H -3.61 1.86 -1.16
H -1.26 0.55 1.19
H 0.50 2.15 0.02
H 1.51 -0.74 -0.06
H 6.05 1.16 -0.69
H 5.36 2.75 -1.04
H 5.68 2.27 0.63
H -0.78 -1.12 -1.18
H -2.51 -3.59 0.05
H -0.89 -3.94 0.62
H -1.12 -3.29 -1.01

Bonds of each atom but hydrogen, with their lengths:
C1: C2 1.33, H14 1.08, H15 1.08
C2: C1 1.33, O3 1.37, H16 1.08
O3: C2 1.37, C4 1.42
C4: O3 1.42, C5 1.50, N10 1.43, H17 1.09
C5: C4 1.50, C6 1.33, H18 1.08
C6: C5 1.33, C7 1.43, H19 1.08
C7: C6 1.43, C8 1.21
C8: C7 1.21, C9 1.45
C9: C8 1.45, H20 1.09, H21 1.09, H22 1.09
N10: C4 1.43, C11 1.37, H23 1.01
C11: N10 1.37, C12 1.51, O13 1.21
C12: C11 1.51, H24 1.08, H25 1.09, H26 1.08
O13: C11 1.21

Double bonds: C1=C2, C5=C6, C11=O13
Triple bond: C7#C8

Angles: C1–C2–O3 128°, C2–O3–C4 117°, O3–C4–C5 105°, O3–C4–N10 110°, C5–C4–N10 113°, C4–C5–C6 124°, C5–C6–C7 123°, C6–C7–C8 178°, C7–C8–C9 179°, C4–N10–C11 123°, N10–C11–C12 115°, N10–C11–O13 123°, C12–C11–O13 122°

**c1ccc(C[C@H]2N[C@H]2C2CCC2)cc1**

31
c1ccc(C[C@H]2N[C@H]2C2CCC2)cc1
C -2.63 -3.14 -2.68
C -2.74 -2.88 -1.32
C -1.82 -2.04 -0.69
C -0.78 -1.46 -1.42
C 0.19 -0.53 -0.73
C -0.46 0.79 -0.39
N -1.23 0.84 0.86
C -0.01 1.65 0.73
C 1.14 1.30 1.63
C 2.56 1.73 1.20
C 2.87 2.02 2.68
C 1.34 2.12 2.92
C -0.68 -1.72 -2.78
C -1.60 -2.56 -3.41
H -3.34 -3.79 -3.17
H -3.54 -3.32 -0.75
H -1.91 -1.83 0.37
H 0.57 -0.99 0.18
H 1.05 -0.35 -1.39
H -0.89 1.31 -1.24
H -2.06 1.41 0.74
H -0.15 2.72 0.58
H 1.11 0.24 1.86
H 3.17 1.00 0.67
H 2.53 2.65 0.62
H 3.48 2.88 2.92
H 3.28 1.14 3.17
H 0.94 1.71 3.85
H 0.99 3.14 2.79
H 0.12 -1.28 -3.35
H -1.51 -2.76 -4.47

Bonds of each atom but hydrogen, with their lengths:
C1: C2 1.39, C14 1.39, H15 1.08
C2: C1 1.39, C3 1.40, H16 1.08
C3: C2 1.40, C4 1.40, H17 1.08
C4: C3 1.40, C5 1.51, C13 1.39
C5: C4 1.51, C6 1.51, H18 1.09, H19 1.10
C6: C5 1.51, N7 1.47, C8 1.48, H20 1.09
N7: C6 1.47, C8 1.47, H21 1.01
C8: C6 1.48, N7 1.47, C9 1.50, H22 1.09
C9: C8 1.50, C10 1.54, C12 1.54, H23 1.09
C10: C9 1.54, C11 1.54, H24 1.09, H25 1.09
C11: C10 1.54, C12 1.55, H26 1.08, H27 1.09
C12: C9 1.54, C11 1.55, H28 1.09, H29 1.09
C13: C4 1.39, C14 1.40, H30 1.08
C14: C1 1.39, C13 1.40, H31 1.08

Aromatic bonds: C1:C2, C1:C14, C2:C3, C3:C4, C4:C13, C13:C14

Angles: C2–C1–C14 120°, C1–C2–C3 120°, C2–C3–C4 120°, C3–C4–C5 120°, C3–C4–C13 119°, C5–C4–C13 121°, C4–C5–C6 111°, C5–C6–N7 117°, C5–C6–C8 123°, N7–C6–C8 60°, C6–N7–C8 61°, C6–C8–N7 60°, C6–C8–C9 123°, N7–C8–C9 117°, C8–C9–C10 118°, C8–C9–C12 118°, C10–C9–C12 88°, C9–C10–C11 88°, C10–C11–C12 88°, C9–C12–C11 88°, C4–C13–C14 120°, C1–C14–C13 120°